Reaction energies, calculated (gas phase, 298.15 K, ±0.6 kcal/mol):

| reaction | type | heat of reaction (kcal/mol) | ΔG (kcal/mol) |
| --- | --- | --- | --- |
| O=CC1CCC1C(F)F + ClCl (chlorine) → O=CC1(Cl)CCC1C(F)F + Cl (hydrogen chloride) | chlorination of a saturated carbon | -28.7 | -28.0 |
| O=CC1CCC1C(F)F + C#N (hydrogen cyanide) → N#CC(O)C1CCC1C(F)F | addition of hydrogen cyanide to the carbonyl group | -14.0 | -2.8 |
| O=CC1CCC1C(F)F + CN (methylamine) → CN=CC1CCC1C(F)F + O (water) | imine formation with methylamine | -5.9 | -4.4 |
| O=CC1CCC1C(F)F + OO (hydrogen peroxide) → O=C(O)C1CCC1C(F)F + O (water) | oxidation of the C(=O)-H group with hydrogen peroxide | -88.6 | -87.0 |